# Isomers, computed (gas phase, 298.15 K)

## C10H18O (±0.9 kJ/mol)

isomer,enthalpy above the lowest of these (kJ/mol)
CO[C@@H]1CCC[C@@H]2CCC[C@H]21,0.0
CO[C@@H]1CCC[C@H]2CCC[C@@H]21,2.6
CO[C@@H]1CCC[C@@H]2CCC[C@@H]21,3.1
CO[C@@H]1CCC[C@H]2CCC[C@H]21,3.4

## C11H13NO (±1 kJ/mol)

isomer,enthalpy above the lowest of these (kJ/mol)
C=C(C)/C=C(\O)Cc1ccncc1,0.0
C=C(C)/C=C(/O)Cc1ccncc1,12.1

## C17H23N3 (±4 kJ/mol)

isomer,enthalpy above the lowest of these (kJ/mol)
CN(c1cccc2cncnc12)C1CCCCCCC1,0.0
CC(C)[C@@H]1C[C@H](CCc2nccc3cnncc23)[C@H]1C,87.3

## C11H11Cl (±2 kJ/mol)

isomer,enthalpy above the lowest of these (kJ/mol)
Cl[C@@H]1CCC=C1c1ccccc1,0.0
Clc1ccc(C2=CCCC2)cc1,7.6
Clc1ccc([C@@H]2C=CCC2)cc1,23.3